Proton affinities, computed (gas phase, 298.15 K, ±2 kJ/mol):

OCC(O)(O)CF:

ion formed: atom | proton affinity (kJ/mol)
OCC(O)([OH2+])CF: O | 793
OC(O)(C[OH2+])CF: O | 791

CC(=O)CC=C=Cc1ccncc1:

CC(=O)CC=C=Cc1cc[nH+]cc1: N | 981
CC(=[OH+])CC=C=Cc1ccncc1: O | 841

COCSCCN:

COCSCC[NH3+]: N | 957

CCN1CCC(OC)CC1:

CC[NH+]1CCC(OC)CC1: N | 986

C=CNC(NO)Sc1cc(NC(=O)C(N)C#N)c(C)nn1:

C=CNC(NO)Sc1cc(NC(=O)C(N)C#N)c(C)n[nH+]1: N | 994
C=C[NH2+]C(NO)Sc1cc(NC(=O)C(N)C#N)c(C)nn1: N | 964
C=CNC([NH2+]O)Sc1cc(NC(=O)C(N)C#N)c(C)nn1: N | 956
C=CNC(NO)Sc1cc(NC(=O)C(N)C#N)c(C)[nH+]n1: N | 953
C=CNC(NO)Sc1cc(NC(=O)C([NH3+])C#N)c(C)nn1: N | 841
C=CNC(NO)Sc1cc(NC(=[OH+])C(N)C#N)c(C)nn1: O | 838
C=CNC(NO)Sc1cc(NC(=O)C(N)C#[NH+])c(C)nn1: N | 777